## Calculated reaction energies (isolated molecules, 298.15 K, ±0.5 kcal/mol)

| reaction | reaction enthalpy (kcal/mol) |
| --- | --- |
| CSC=S + chlorine, ClCl -> S=CSCCl + hydrogen chloride, Cl | -27.0 |
| C[Si](C)(C)C=S + chlorine, ClCl -> C[Si](C)(C=S)CCl + hydrogen chloride, Cl | -25.3 |
| Cc1ccc(C=S)cc1 + methane, C -> C=S + Cc1ccc(C)cc1 | 12.5 |